Computed conformers of CN(C)[C@@H]1CCCC[C@H]1C(N)=O (gas phase, atoms numbered as in the SMILES, hydrogens last, machine-learned potential, ±0.1 kcal/mol)

{"conformer": "1", "shape": "C1-N2-C4-C5 58°; C8-C9-C10-N11 130°; C9-C10-N11-H29 173°; N2 on C4 equatorial; C10 on C9 equatorial; hydrogen bond N11-H···N2 1.94 Å", "delta_e_kcal_per_mol": 0.00}
{"conformer": "2", "shape": "C1-N2-C4-C5 48°; C8-C9-C10-N11 -180°; C9-C10-N11-H29 -172°; hydrogen bond N11-H···N2 2.07 Å", "delta_e_kcal_per_mol": 3.54}
{"conformer": "3", "shape": "C1-N2-C4-C5 -58°; C8-C9-C10-N11 112°; C9-C10-N11-H29 28°; hydrogen bond N11-H···N2 1.99 Å", "delta_e_kcal_per_mol": 5.93}